## Electron affinities of radicals (calculated, gas phase, 298.15 K, machine-learned potential, ±2 kJ/mol)

{"radical": "CON1CC[C](C(N)=O)C1", "anion": "CON1CC[C-](C(N)=O)C1", "electron_affinity_kj_per_mol": 142}
{"radical": "CON1CCC(C([NH])=O)C1", "anion": "CON1CCC(C([NH-])=O)C1", "electron_affinity_kj_per_mol": 287}
{"radical": "CON1CC[C](C=O)C1", "anion": "CON1CC[C-](C=O)C1", "electron_affinity_kj_per_mol": 169}
{"radical": "CON1CCC([N]C(C)=O)C1", "anion": "CON1CCC([N-]C(C)=O)C1", "electron_affinity_kj_per_mol": 267}
{"radical": "[CH2]C(=O)NC1CCN(OC)C1", "anion": "[CH2-]C(=O)NC1CCN(OC)C1", "electron_affinity_kj_per_mol": 150}
{"radical": "CON1CCC([O])C1", "anion": "CON1CCC([O-])C1", "electron_affinity_kj_per_mol": 194}